Computed enthalpies of homolysis (isolated molecules, 298.15 K, ±1.9 kJ/mol)

**ONCc1cnon1**

{"bond": "C-H", "radicals_formed": "ONCc1[c]non1 + [H] (hydrogen atom)", "enthalpy_of_homolysis_kj_per_mol": 501}
{"bond": "C-C", "radicals_formed": "[CH2]NO + [c]1cnon1", "enthalpy_of_homolysis_kj_per_mol": 445}
{"bond": "C-H", "radicals_formed": "ON[CH]c1cnon1 + [H] (hydrogen atom)", "enthalpy_of_homolysis_kj_per_mol": 365}
{"bond": "N-H", "radicals_formed": "O[N]Cc1cnon1 + [H] (hydrogen atom)", "enthalpy_of_homolysis_kj_per_mol": 342}
{"bond": "O-H", "radicals_formed": "[O]NCc1cnon1 + [H] (hydrogen atom)", "enthalpy_of_homolysis_kj_per_mol": 319}
{"bond": "N-O", "radicals_formed": "[OH] (hydroxyl radical) + [NH]Cc1cnon1", "enthalpy_of_homolysis_kj_per_mol": 264}
{"bond": "C-N", "radicals_formed": "[NH]O + [CH2]c1cnon1", "enthalpy_of_homolysis_kj_per_mol": 252}

**ONCc1cocn1**

{"bond": "C-H", "radicals_formed": "ONCc1[c]ocn1 + [H] (hydrogen atom)", "enthalpy_of_homolysis_kj_per_mol": 509}
{"bond": "C-H", "radicals_formed": "ONCc1co[c]n1 + [H] (hydrogen atom)", "enthalpy_of_homolysis_kj_per_mol": 497}
{"bond": "C-C", "radicals_formed": "[CH2]NO + [c]1cocn1", "enthalpy_of_homolysis_kj_per_mol": 445}
{"bond": "C-H", "radicals_formed": "ON[CH]c1cocn1 + [H] (hydrogen atom)", "enthalpy_of_homolysis_kj_per_mol": 356}
{"bond": "N-H", "radicals_formed": "O[N]Cc1cocn1 + [H] (hydrogen atom)", "enthalpy_of_homolysis_kj_per_mol": 346}
{"bond": "O-H", "radicals_formed": "[O]NCc1cocn1 + [H] (hydrogen atom)", "enthalpy_of_homolysis_kj_per_mol": 319}
{"bond": "N-O", "radicals_formed": "[OH] (hydroxyl radical) + [NH]Cc1cocn1", "enthalpy_of_homolysis_kj_per_mol": 267}
{"bond": "C-N", "radicals_formed": "[NH]O + [CH2]c1cocn1", "enthalpy_of_homolysis_kj_per_mol": 248}

**ONCc1nnsn1**

{"bond": "C-C", "radicals_formed": "[CH2]NO + [c]1nnsn1", "enthalpy_of_homolysis_kj_per_mol": 437}
{"bond": "C-H", "radicals_formed": "ON[CH]c1nnsn1 + [H] (hydrogen atom)", "enthalpy_of_homolysis_kj_per_mol": 347}
{"bond": "N-H", "radicals_formed": "O[N]Cc1nnsn1 + [H] (hydrogen atom)", "enthalpy_of_homolysis_kj_per_mol": 347}
{"bond": "O-H", "radicals_formed": "[O]NCc1nnsn1 + [H] (hydrogen atom)", "enthalpy_of_homolysis_kj_per_mol": 325}
{"bond": "N-O", "radicals_formed": "[OH] (hydroxyl radical) + [NH]Cc1nnsn1", "enthalpy_of_homolysis_kj_per_mol": 270}
{"bond": "C-N", "radicals_formed": "[NH]O + [CH2]c1nnsn1", "enthalpy_of_homolysis_kj_per_mol": 250}